Reaction thermochemistry, computed (gas phase, 298.15 K, ±4 kJ/mol)

reaction: type; heat of reaction (kJ/mol)
CCNC(=O)c1cccc(OC(C)=O)c1 + chlorine (ClCl) -> CC(=O)Oc1cccc(C(=O)NC(C)Cl)c1 + hydrogen chloride (Cl): chlorination of a saturated carbon; -132
CCNC(=O)c1cccc(OC(C)=O)c1 + water (O) -> acetic acid (CC(=O)O) + CCNC(=O)c1cccc(O)c1: hydrolysis of the C(=O)-O bond; -9
CCNC(=O)c1cccc(OC(C)=O)c1 + chlorine (ClCl) -> CCNC(=O)c1cccc(OC(=O)CCl)c1 + hydrogen chloride (Cl): chlorination of a saturated carbon; -93
CCNC(=O)c1cccc(OC(C)=O)c1 + methane (C) -> ethane (CC) + CCNC(=O)c1cccc(OC=O)c1: exchange of groups with methane; 45
CCNC(=O)c1cccc(OC(C)=O)c1 + chlorine (ClCl) -> CCNC(=O)c1ccc(Cl)c(OC(C)=O)c1 + hydrogen chloride (Cl): chlorination of the aromatic ring; -116
CCNC(=O)c1cccc(OC(C)=O)c1 + water (O) -> CC(=O)Oc1cccc(C(=O)O)c1 + ethylamine (CCN): hydrolysis of the C(=O)-N bond; 27
CCNC(=O)c1cccc(OC(C)=O)c1 + nitric acid (O[N+](=O)[O-]) -> CCNC(=O)c1cc(OC(C)=O)cc([N+](=O)[O-])c1 + water (O): nitration of the aromatic ring with nitric acid; -121
CCNC(=O)c1cccc(OC(C)=O)c1 + chlorine (ClCl) -> CCNC(=O)c1cc(Cl)cc(OC(C)=O)c1 + hydrogen chloride (Cl): chlorination of the aromatic ring; -119
CCNC(=O)c1cccc([N+](=O)[O-])c1 + chlorine (ClCl) -> CCNC(=O)c1cccc([N+](=O)[O-])c1Cl + hydrogen chloride (Cl): chlorination of the aromatic ring; -81
CCNC(=O)c1cccc([N+](=O)[O-])c1 + 3 hydrogen ([H][H]) -> CCNC(=O)c1cccc(N)c1 + 2 water (O): reduction of the nitro group with hydrogen; -461
CCNC(=O)c1cccc([N+](=O)[O-])c1 + nitric acid (O[N+](=O)[O-]) -> CCNC(=O)c1cc([N+](=O)[O-])cc([N+](=O)[O-])c1 + water (O): nitration of the aromatic ring with nitric acid; -111
CCNC(=O)c1cccc([N+](=O)[O-])c1 + chlorine (ClCl) -> O=C(NCCCl)c1cccc([N+](=O)[O-])c1 + hydrogen chloride (Cl): chlorination of a saturated carbon; -122
CCNC(=O)c1cccc([N+](=O)[O-])c1 + nitric acid (O[N+](=O)[O-]) -> CCNC(=O)c1cccc([N+](=O)[O-])c1[N+](=O)[O-] + water (O): nitration of the aromatic ring with nitric acid; -72
CCNC(=O)c1cccc([N+](=O)[O-])c1 + chlorine (ClCl) -> CC(Cl)NC(=O)c1cccc([N+](=O)[O-])c1 + hydrogen chloride (Cl): chlorination of a saturated carbon; -131
CCNC(=O)c1cccc([N+](=O)[O-])c1 + methane (C) -> CCNC=O + Cc1cccc([N+](=O)[O-])c1: exchange of groups with methane; 32
CCNC(=O)c1cccc([N+](=O)[O-])c1 + chlorine (ClCl) -> CCNC(=O)c1cc([N+](=O)[O-])ccc1Cl + hydrogen chloride (Cl): chlorination of the aromatic ring; -107